# Reaction enthalpies from bond strengths (calculated, gas phase, 298.15 K, bond dissociation enthalpies in kcal/mol, machine-learned potential, ±0.5 kcal/mol)

NC(=O)c1cnc(Br)cn1 + hydrogen ([H][H]) → NC(=O)c1cnccn1 + hydrogen bromide (Br): ΔH -14.0 kcal/mol
  broken: C-Br in NC(=O)c1cnc(Br)cn1 77.1, H-H in hydrogen ([H][H]) 104.1
  formed: C-H in NC(=O)c1cnccn1 108.0, Br-H in hydrogen bromide (Br) 87.2